Conformers, calculated (gas phase, atoms numbered as in the SMILES, hydrogens last, ±0.1 kcal/mol)

O=C(O)c1nc[nH]c1S(=O)(=O)NCOc1sncc1OC(F)(F)F

{"conformer": "1", "shape": "O1-C2-O3-H25 177°; O1-C2-C4-N5 -175°; N7-C8-S9-O10 -113°; C8-S9-N12-C13 -79°; S9-N12-C13-O14 88°; hydrogen bond O3-H···N5 2.12 Å; hydrogen bond N12-H···O1 2.04 Å", "energy_above_the_lowest_kcal_per_mol": 0.00}
{"conformer": "2", "shape": "O1-C2-O3-H25 178°; O1-C2-C4-N5 -172°; N7-C8-S9-O10 -115°; C8-S9-N12-C13 -80°; S9-N12-C13-O14 67°; hydrogen bond O3-H···N5 2.12 Å; hydrogen bond N12-H···O1 2.05 Å", "energy_above_the_lowest_kcal_per_mol": 0.03}
{"conformer": "3", "shape": "O1-C2-O3-H25 177°; O1-C2-C4-N5 -174°; N7-C8-S9-O10 14°; C8-S9-N12-C13 -85°; S9-N12-C13-O14 66°; hydrogen bond O3-H···N5 2.13 Å; hydrogen bond N12-H···O1 2.13 Å", "energy_above_the_lowest_kcal_per_mol": 1.01}
{"conformer": "4", "shape": "O1-C2-O3-H25 177°; O1-C2-C4-N5 -172°; N7-C8-S9-O10 15°; C8-S9-N12-C13 -86°; S9-N12-C13-O14 92°; hydrogen bond O3-H···N5 2.13 Å; hydrogen bond N12-H···O1 2.06 Å", "energy_above_the_lowest_kcal_per_mol": 1.33}
{"conformer": "5", "shape": "O1-C2-O3-H25 0°; O1-C2-C4-N5 -165°; N7-C8-S9-O10 9°; C8-S9-N12-C13 -82°; S9-N12-C13-O14 66°; hydrogen bond N12-H···O1 2.14 Å", "energy_above_the_lowest_kcal_per_mol": 3.59}

O=C(O)c1ncc(Cl)nc1C(F)F

{"conformer": "1", "shape": "O1-C2-O3-H14 -179°; O1-C2-C4-N5 179°; N9-C10-C11-F12 34°; hydrogen bond O3-H···N5 1.97 Å", "energy_above_the_lowest_kcal_per_mol": 0.00}
{"conformer": "2", "shape": "O1-C2-O3-H14 0°; O1-C2-C4-N5 -153°; N9-C10-C11-F12 1°", "energy_above_the_lowest_kcal_per_mol": 2.23}
{"conformer": "3", "shape": "O1-C2-O3-H14 -180°; O1-C2-C4-N5 180°; N9-C10-C11-F12 -119°; hydrogen bond O3-H···N5 1.97 Å", "energy_above_the_lowest_kcal_per_mol": 2.23}
{"conformer": "4", "shape": "O1-C2-O3-H14 -3°; O1-C2-C4-N5 -55°; N9-C10-C11-F12 143°", "energy_above_the_lowest_kcal_per_mol": 3.39}